Computed acidities (gas phase, 298.15 K, ±1.8 kJ/mol):

**Oc1cnncn1**

ion formed    atom  deprotonation enthalpy (kJ/mol)
[O-]c1cnncn1  O     1371.3

**Oc1cnnn1C(F)F**

ion formed        atom  deprotonation enthalpy (kJ/mol)
[O-]c1cnnn1C(F)F  O     1343.7

**Oc1cnnnc1**

ion formed    atom  deprotonation enthalpy (kJ/mol)
[O-]c1cnnnc1  O     1354.2

**Oc1cnno1**

ion formed   atom  deprotonation enthalpy (kJ/mol)
[O-]c1cnno1  O     1352.8

**Oc1cnns1**

ion formed   atom  deprotonation enthalpy (kJ/mol)
[O-]c1cnns1  O     1348.7

**Oc1cnon1**

ion formed   atom  deprotonation enthalpy (kJ/mol)
[O-]c1cnon1  O     1398.6

**Oc1conn1**

ion formed   atom  deprotonation enthalpy (kJ/mol)
[O-]c1conn1  O     1415.4

**Oc1csnn1**

ion formed   atom  deprotonation enthalpy (kJ/mol)
[O-]c1csnn1  O     1416.8